# Geometry and vibrations (calculated, isolated molecules, Å, at the energy minimum)

## C#CCC(=O)c1cccc(CO)c1, C11H10O2

Frequencies (harmonic, cm-1): 26, 36, 63, 114, 141, 161, 187, 276, 296, 324, 330, 399, 409, 432, 498, 503, 577, 619, 652, 657, 692, 714, 755, 808, 874, 930, 937, 960, 975, 990, 1005, 1016, 1064, 1085, 1120, 1179, 1192, 1208, 1233, 1304, 1314, 1317, 1349, 1375, 1419, 1470, 1479, 1512, 1523, 1635, 1654, 1747, 2179, 3032, 3052, 3095, 3122, 3186, 3189, 3199, 3211, 3463, 3834
Zero-point energy: 473.1 kJ/mol
Entropy at 298.15 K (vibrations below 60 cm^-1 counted as 60): 463.1 J/(mol K)
Rotational constants (GHz): 1.590, 0.436, 0.382

23
C#CCC(=O)c1cccc(CO)c1 C11H10O2
C 2.11 3.54 -0.48
C 1.84 2.94 0.53
C 1.48 2.21 1.74
C 0.18 1.42 1.57
O -0.80 1.73 2.21
C 0.16 0.27 0.62
C 1.28 -0.14 -0.09
C 1.20 -1.23 -0.95
C 0.01 -1.91 -1.10
C -1.13 -1.51 -0.40
C -2.43 -2.26 -0.57
O -2.75 -2.50 -1.93
C -1.05 -0.42 0.46
H 2.35 4.08 -1.36
H 1.32 2.89 2.57
H 2.29 1.52 2.01
H 2.22 0.39 0.01
H 2.08 -1.55 -1.50
H -0.06 -2.75 -1.78
H -2.36 -3.25 -0.12
H -3.23 -1.72 -0.06
H -2.81 -1.65 -2.37
H -1.91 -0.08 1.01

## C#CCC(=O)c1cccc(N(C)C)c1, C12H13NO

Frequencies (harmonic, cm-1): 27, 54, 63, 117, 126, 141, 164, 174, 206, 276, 291, 319, 331, 403, 416, 435, 478, 510, 540, 560, 602, 649, 653, 691, 698, 737, 792, 842, 889, 902, 948, 974, 983, 985, 1011, 1084, 1090, 1127, 1135, 1156, 1182, 1199, 1213, 1269, 1298, 1312, 1342, 1358, 1386, 1450, 1471, 1477, 1491, 1498, 1504, 1519, 1533, 1541, 1626, 1651, 1744, 2178, 2984, 2992, 3055, 3087, 3094, 3120, 3136, 3145, 3188, 3215, 3224, 3232, 3464
Zero-point energy: 578.7 kJ/mol
Entropy at 298.15 K (vibrations below 60 cm^-1 counted as 60): 491.0 J/(mol K)
Rotational constants (GHz): 1.412, 0.385, 0.326

27
C#CCC(=O)c1cccc(N(C)C)c1 C12H13NO
C 1.76 3.28 3.04
C 2.33 2.38 2.48
C 3.00 1.28 1.80
C 2.05 0.14 1.46
O 2.15 -0.92 2.05
C 1.02 0.35 0.40
C 0.89 1.56 -0.28
C -0.08 1.67 -1.26
C -0.91 0.61 -1.57
C -0.78 -0.63 -0.92
N -1.56 -1.72 -1.27
C -1.62 -2.83 -0.34
C -2.77 -1.47 -2.03
C 0.20 -0.73 0.09
H 1.26 4.07 3.54
H 3.77 0.86 2.44
H 3.48 1.64 0.88
H 1.51 2.41 -0.03
H -0.22 2.61 -1.78
H -1.66 0.74 -2.34
H -0.63 -3.27 -0.20
H -2.26 -3.60 -0.76
H -2.02 -2.54 0.64
H -3.27 -2.41 -2.20
H -3.46 -0.79 -1.51
H -2.53 -1.03 -3.00
H 0.34 -1.64 0.65